Calculated conformers (gas phase, atoms numbered as in the SMILES, hydrogens last, machine-learned potential, ±0.004 eV):

CC#C[C@@H]1C(=O)N[C@@H]1P(C)C:

conformer,shape,ΔE (eV)
1,N7-C8-P9-C10 65°,0.000
2,N7-C8-P9-C10 178°,0.014
3,N7-C8-P9-C10 -167°,0.070

CNc1ccc2c(c1)OCC[C@@H]2C:

conformer,shape,ΔE (eV)
1,C1-N2-C3-C4 -164°,0.000
2,C1-N2-C3-C4 19°,0.015

C=C[C@@H](CF)C[C@@H](O)C=C:

conformer,shape,ΔE (eV)
1,C1-C2-C3-C4 122°; C2-C3-C4-F5 63°; C2-C3-C6-C7 66°; C3-C6-C7-O8 60°; C6-C7-O8-H20 176°,0.000
2,C1-C2-C3-C4 113°; C2-C3-C4-F5 -177°; C2-C3-C6-C7 67°; C3-C6-C7-O8 -71°; C6-C7-O8-H20 61°,0.029
3,C1-C2-C3-C4 119°; C2-C3-C4-F5 69°; C2-C3-C6-C7 -180°; C3-C6-C7-O8 -178°; C6-C7-O8-H20 178°,0.069
4,C1-C2-C3-C4 98°; C2-C3-C4-F5 -179°; C2-C3-C6-C7 64°; C3-C6-C7-O8 -71°; C6-C7-O8-H20 178°,0.091
5,C1-C2-C3-C4 122°; C2-C3-C4-F5 63°; C2-C3-C6-C7 64°; C3-C6-C7-O8 58°; C6-C7-O8-H20 178°,0.095

C=C[C@@H](CF)C[C@H](O)C=C:

conformer,shape,ΔE (eV)
1,C1-C2-C3-C4 -124°; C2-C3-C4-F5 72°; C2-C3-C6-C7 -178°; C3-C6-C7-O8 -54°; C6-C7-O8-H20 -177°,0.000
2,C1-C2-C3-C4 121°; C2-C3-C4-F5 172°; C2-C3-C6-C7 -59°; C3-C6-C7-O8 -62°; C6-C7-O8-H20 -45°,0.019
3,C1-C2-C3-C4 116°; C2-C3-C4-F5 -166°; C2-C3-C6-C7 171°; C3-C6-C7-O8 75°; C6-C7-O8-H20 -67°,0.020
4,C1-C2-C3-C4 112°; C2-C3-C4-F5 179°; C2-C3-C6-C7 157°; C3-C6-C7-O8 -63°; C6-C7-O8-H20 176°,0.021
5,C1-C2-C3-C4 0°; C2-C3-C4-F5 -69°; C2-C3-C6-C7 -63°; C3-C6-C7-O8 -71°; C6-C7-O8-H20 179°,0.028

O=C[C@@H]1C[C@@H](OC(=O)[C@H]2CCCCCN2)CO[C@@H]1C(F)(F)F:

conformer,shape,ΔE (eV)
1,O1-C2-C3-C4 -94°; C4-C5-O6-C7 -84°; C5-O6-C7-O8 -1°; O6-C7-C9-C10 51°; O17-C18-C19-F20 60°; C2 on C3 axial; O6 on C5 equatorial; C19 on C18 equatorial,0.000
2,O1-C2-C3-C4 -88°; C4-C5-O6-C7 -160°; C5-O6-C7-O8 -1°; O6-C7-C9-C10 42°; O17-C18-C19-F20 -61°; C2 on C3 axial; O6 on C5 equatorial; C19 on C18 equatorial,0.008
3,O1-C2-C3-C4 -2°; C4-C5-O6-C7 -160°; C5-O6-C7-O8 -2°; O6-C7-C9-C10 -167°; O17-C18-C19-F20 69°; C2 on C3 axial; O6 on C5 equatorial; C19 on C18 equatorial,0.011
4,O1-C2-C3-C4 1°; C4-C5-O6-C7 64°; C5-O6-C7-O8 2°; O6-C7-C9-C10 59°; O17-C18-C19-F20 69°; C2 on C3 axial; O6 on C5 equatorial; C19 on C18 equatorial,0.034
5,O1-C2-C3-C4 3°; C4-C5-O6-C7 64°; C5-O6-C7-O8 2°; O6-C7-C9-C10 -146°; O17-C18-C19-F20 -53°; C2 on C3 axial; O6 on C5 equatorial; C19 on C18 equatorial,0.088

O=C[C@@H]1C[C@H](OC(=O)[C@@H]2CCCCCN2)CO[C@@H]1C(F)(F)F:

conformer,shape,ΔE (eV)
1,O1-C2-C3-C4 -1°; C4-C5-O6-C7 159°; C5-O6-C7-O8 2°; O6-C7-C9-C10 -48°; O17-C18-C19-F20 167°; C2 on C3 equatorial; O6 on C5 equatorial; C19 on C18 axial; hydrogen bond N15-H···O8 2.17 Å,0.000
2,O1-C2-C3-C4 -133°; C4-C5-O6-C7 160°; C5-O6-C7-O8 0°; O6-C7-C9-C10 -50°; O17-C18-C19-F20 163°; C2 on C3 equatorial; O6 on C5 equatorial; C19 on C18 axial; hydrogen bond N15-H···O8 2.17 Å,0.039
3,O1-C2-C3-C4 -1°; C4-C5-O6-C7 82°; C5-O6-C7-O8 2°; O6-C7-C9-C10 157°; O17-C18-C19-F20 167°; C2 on C3 equatorial; O6 on C5 equatorial; C19 on C18 axial,0.093
4,O1-C2-C3-C4 -1°; C4-C5-O6-C7 82°; C5-O6-C7-O8 4°; O6-C7-C9-C10 179°; O17-C18-C19-F20 166°; C2 on C3 equatorial; O6 on C5 equatorial; C19 on C18 axial,0.127
5,O1-C2-C3-C4 -131°; C4-C5-O6-C7 161°; C5-O6-C7-O8 -2°; O6-C7-C9-C10 70°; O17-C18-C19-F20 -78°; C2 on C3 equatorial; O6 on C5 equatorial; C19 on C18 axial,0.137